**Computed geometry and vibrations (gas phase, Å, at the energy minimum)**

c1cnc2c(n1)CC[C@H]1CSCN[C@H]21, C10H13N3S:

27
c1cnc2c(n1)CC[C@H]1CSCN[C@H]21 C10H13N3S
C -2.761 1.964 -0.653
H 2.546 -1.511 -0.800
C -1.291 -1.596 0.944
H 2.764 0.970 -1.772
C -0.974 0.605 -0.301
N 1.263 1.568 -0.492
C 2.454 -1.103 0.211
C -1.810 -0.314 0.355
H 2.800 -1.864 0.909
H 0.030 -2.296 -0.610
H 0.953 -0.308 1.504
H 1.128 2.064 0.381
H 0.624 -0.096 -1.503
H 3.166 2.352 -0.743
C 2.659 1.391 -0.771
H -1.257 -1.475 2.031
S 3.569 0.307 0.389
C 0.506 0.327 -0.495
H -4.646 1.249 0.111
N -1.458 1.741 -0.806
C 1.005 -0.734 0.495
H -2.018 -2.381 0.743
H -3.154 2.886 -1.061
H 0.512 -2.773 1.010
C 0.093 -1.952 0.426
C -3.588 1.058 -0.004
N -3.117 -0.080 0.501

Frequencies (harmonic, cm-1): 42, 74, 145, 186, 222, 249, 297, 314, 349, 407, 417, 430, 459, 492, 516, 549, 611, 656, 673, 728, 754, 776, 813, 848, 867, 877, 888, 928, 974, 989, 1025, 1058, 1086, 1093, 1102, 1124, 1155, 1161, 1177, 1189, 1199, 1241, 1254, 1260, 1276, 1289, 1310, 1323, 1339, 1366, 1378, 1381, 1394, 1437, 1467, 1474, 1482, 1491, 1498, 1504, 1588, 1606, 2973, 3008, 3021, 3028, 3034, 3051, 3077, 3096, 3098, 3128, 3174, 3192, 3527
Zero-point energy: 141.0 kcal/mol
Entropy at 298.15 K (vibrations below 60 cm^-1 counted as 60): 436.1 J/(mol K)
Rotational constants (GHz): 1.364, 0.426, 0.337

O=C(/C=C(\O)B(O)O)Cc1ccncc1, C9H10BNO4:

25
O=C(/C=C(\O)B(O)O)Cc1ccncc1 C9H10BNO4
B 1.052 1.186 -3.278
H 0.809 1.300 -0.502
C -1.281 0.715 -0.146
C -0.945 -1.627 1.841
N 0.998 -2.589 2.881
O -2.354 0.355 -0.639
O 0.904 1.034 -4.615
H -0.634 -3.699 2.306
O 2.225 1.593 -2.737
H 1.359 0.739 2.527
H -1.966 0.351 -2.286
C 0.877 -0.226 2.455
H 2.508 -1.285 3.368
C 1.523 -1.364 2.928
C -0.391 -0.350 1.900
C -0.118 0.997 -0.964
H -0.610 1.756 1.601
C -0.219 -2.700 2.340
C -1.143 0.838 1.356
H 0.016 0.739 -4.834
H -1.925 -1.783 1.411
H -2.146 0.880 1.777
O -1.274 0.511 -2.972
H 2.901 1.742 -3.402
C -0.165 0.888 -2.317

Frequencies (harmonic, cm-1): 15, 22, 35, 70, 116, 128, 136, 207, 258, 302, 330, 383, 385, 431, 447, 482, 527, 534, 580, 624, 639, 678, 718, 738, 761, 810, 827, 851, 887, 890, 908, 918, 969, 981, 1005, 1008, 1020, 1051, 1092, 1101, 1131, 1145, 1228, 1242, 1248, 1272, 1310, 1366, 1373, 1403, 1428, 1447, 1480, 1481, 1531, 1611, 1644, 1657, 1684, 3064, 3128, 3171, 3174, 3190, 3193, 3217, 3303, 3832, 3861
Zero-point energy: 119.6 kcal/mol
Entropy at 298.15 K (vibrations below 60 cm^-1 counted as 60): 492.5 J/(mol K)
Rotational constants (GHz): 1.046, 0.297, 0.263